## Tautomeric equilibria, calculated (isolated molecules, 298.15 K, ±3 kJ/mol)

tautomer A: tautomer B | ΔH (A to B) (kJ/mol) | ΔG (A to B) (kJ/mol) | B at equilibrium (%)
- O=C(OCc1ccccc1)C1=CC=CC(=S)C1: O=C(OCc1ccccc1)c1cccc(S)c1 | -103 | -103 | >99
- O=C(OC=CO)c1cccc(-c2ccccc2)c1: O=CCOC(=O)c1cccc(-c2ccccc2)c1 | -27 | -27 | >99
- O=C(O)c1cccc(C(=O)OC=CO)c1: O=CCOC(=O)c1cccc(C(=O)O)c1 | -31 | -30 | >99
- O=C(OC=CO)c1cccc(C(F)(F)F)c1: O=CCOC(=O)c1cccc(C(F)(F)F)c1 | -29 | -27 | >99
- O=C(OC=CO)c1cccc(C2CC2)c1: O=CCOC(=O)c1cccc(C2CC2)c1 | -31 | -32 | >99
- O=C(OC=CO)c1cccc(CO)c1: O=CCOC(=O)c1cccc(CO)c1 | -29 | -27 | >99
- O=C(OC=CO)c1cccc(Cl)c1: O=CCOC(=O)c1cccc(Cl)c1 | -41 | -38 | >99
- O=Cc1cccc(C(=O)OC=[N+]([O-])O)c1: O=Cc1cccc(C(=O)OC[N+](=O)[O-])c1 | -66 | -62 | >99
- C#CCC=Cc1cccc(NC(=C)O)c1: C#CCC=Cc1cccc(NC(C)=O)c1 | -104 | -107 | >99
- C#CCC=Cc1cccc(N=C(C)O)c1: C#CCC=Cc1cccc(NC(C)=O)c1 | -43 | -45 | >99
- C#Cc1cccc(C=CC=C(O)OC)c1: C#Cc1cccc(C=CCC(=O)OC)c1 | -93 | -92 | >99
- C#Cc1cccc(C=CC=CO)c1: C#Cc1cccc(C=CCC=O)c1 | -12 | -13 | >99
- C#Cc1cccc(C=CCN=C(C)O)c1: C#Cc1cccc(C=CCNC(C)=O)c1 | -53 | -55 | >99
- C#Cc1cccc(C=CCNC(=C)O)c1: C#Cc1cccc(C=CCNC(C)=O)c1 | -102 | -105 | >99